A distorted molecule: calculated positions (Å), displacements from the relaxed shape (Å), forces (eV/Å, ±0.009) and work on the way back, half of force times distance (eV); atoms in the order of the SMILES, hydrogens last

**COc1ccc(COCOCCCl)cc1**

Positions:
C1 -0.923 5.254 0.411
O2 -1.677 4.061 0.497
C3 -0.981 2.901 0.630
C4 0.408 2.823 0.710
C5 1.015 1.578 0.852
C6 0.265 0.409 0.913
C7 0.944 -0.924 1.044
O8 1.723 -1.270 -0.105
C9 0.963 -1.407 -1.268
O10 0.035 -2.457 -1.198
C11 0.651 -3.725 -1.068
C12 -0.406 -4.751 -1.090
Cl13 0.226 -6.384 -1.001
C14 -1.124 0.507 0.824
C15 -1.747 1.737 0.688
H16 -1.646 6.056 0.305
H17 -0.262 5.241 -0.457
H18 -0.332 5.415 1.315
H19 1.020 3.710 0.669
H20 2.095 1.520 0.911
H21 0.202 -1.702 1.238
H22 1.660 -0.917 1.863
H23 0.370 -0.514 -1.467
H24 1.687 -1.585 -2.065
H25 1.157 -3.822 -0.105
H26 1.394 -3.873 -1.859
H27 -1.196 -4.608 -0.410
H28 -0.930 -4.697 -2.162
H29 -1.722 -0.395 0.857
H30 -2.822 1.819 0.618

Displacements:
C1 0.000 0.000 0.000
O2 0.000 0.000 0.000
C3 0.000 0.000 0.000
C4 0.000 0.000 0.000
C5 0.000 0.000 0.000
C6 0.000 0.000 0.000
C7 0.000 0.000 0.000
O8 0.000 0.000 0.000
C9 0.000 0.000 0.000
O10 0.000 0.000 0.000
C11 0.000 0.000 0.000
C12 0.047 -0.004 0.098
Cl13 0.000 0.000 0.000
C14 0.000 0.000 0.000
C15 0.000 0.000 0.000
H16 0.000 0.000 0.000
H17 0.000 0.000 0.000
H18 0.000 0.000 0.000
H19 0.000 0.000 0.000
H20 0.000 0.000 0.000
H21 0.000 0.000 0.000
H22 0.000 0.000 0.000
H23 0.000 0.000 0.000
H24 0.000 0.000 0.000
H25 0.000 0.000 0.000
H26 0.000 0.000 0.000
H27 0.000 0.000 0.000
H28 0.000 0.000 0.000
H29 0.000 0.000 0.000
H30 0.000 0.000 0.000

Forces:
C1 -0.024 0.015 0.018
O2 0.005 0.008 -0.005
C3 -0.014 -0.025 0.001
C4 0.004 -0.009 0.002
C5 0.006 -0.008 0.000
C6 -0.018 0.014 0.014
C7 0.028 0.003 -0.018
O8 -0.022 0.018 -0.011
C9 0.030 -0.034 0.029
O10 -0.089 -0.129 -0.008
C11 0.871 0.483 0.776
C12 -1.730 -0.256 -4.512
Cl13 0.297 -0.338 0.345
C14 0.020 -0.014 -0.005
C15 0.011 0.004 -0.001
H16 0.014 -0.013 0.000
H17 0.010 0.004 -0.006
H18 -0.007 -0.002 -0.010
H19 0.011 0.014 -0.001
H20 -0.011 0.002 -0.003
H21 -0.009 -0.008 0.000
H22 0.001 -0.004 0.003
H23 0.001 -0.006 -0.008
H24 -0.006 0.003 0.004
H25 0.298 0.277 0.012
H26 -0.118 -0.097 0.010
H27 -0.537 0.149 1.151
H28 0.993 -0.069 2.218
H29 -0.001 0.014 -0.003
H30 -0.012 0.004 0.001

Work:
C1 0.000
O2 0.000
C3 0.000
C4 0.000
C5 0.000
C6 0.000
C7 0.000
O8 0.000
C9 0.000
O10 0.000
C11 0.000
C12 0.261
Cl13 0.000
C14 0.000
C15 0.000
H16 0.000
H17 0.000
H18 0.000
H19 0.000
H20 0.000
H21 0.000
H22 0.000
H23 0.000
H24 0.000
H25 0.000
H26 0.000
H27 0.000
H28 0.000
H29 0.000
H30 0.000

Sum of the work: 0.261 eV. Energy above the relaxed shape: 0.282 eV